Bonds broken and formed (calculated, gas phase, 298.15 K, bond dissociation enthalpies in kJ/mol, machine-learned potential, ±3 kJ/mol)

O=C(NCC(F)(F)F)c1cccc(Cl)c1 + Br (hydrogen bromide) -> O=C(NCBr)c1cccc(Cl)c1 + FC(F)F (fluoroform): ΔH 37.5 kJ/mol
  broken: C-C in O=C(NCC(F)(F)F)c1cccc(Cl)c1 385.3, Br-H in Br (hydrogen bromide) 364.7
  formed: C-Br in O=C(NCBr)c1cccc(Cl)c1 266.4, C-H in FC(F)F (fluoroform) 446.1